Geometry and vibrations (computed, gas phase, Å, at the energy minimum)

**C[S@](=O)[C@@H]1CC[C@H](O)C1, C6H12O2S**

Vibrational wavenumbers, cm⁻¹: 74, 135, 177, 197, 221, 246, 295, 370, 393, 422, 474, 572, 581, 678, 707, 776, 831, 859, 908, 924, 950, 955, 984, 1004, 1040, 1064, 1084, 1114, 1151, 1203, 1223, 1261, 1276, 1306, 1333, 1334, 1345, 1354, 1379, 1454, 1471, 1474, 1477, 1488, 1502, 3039, 3048, 3051, 3058, 3072, 3082, 3116, 3118, 3126, 3153, 3162, 3616
Zero-point energy: 471 kJ/mol
Entropy at 298.15 K (vibrations below 60 cm^-1 counted as 60): 393.1 J/(mol K)
Rotational constants (GHz): 2.455, 1.066, 0.988

21
C6H12O2S
C 1.2886 -1.0115 2.3926
S -0.3011 -0.3763 1.8618
O -1.0418 -1.5338 1.2760
C 0.2563 0.6166 0.4528
C -0.9721 1.3680 -0.1152
C -0.8776 1.1730 -1.6291
C -0.2982 -0.2329 -1.7661
O -1.2759 -1.2231 -1.5318
C 0.8041 -0.2452 -0.7051
H 1.0876 -1.7038 3.2062
H 1.8977 -0.1831 2.7507
H 1.7745 -1.5323 1.5716
H 1.0046 1.3021 0.8526
H -0.9854 2.4113 0.1908
H -1.8904 0.9035 0.2499
H -0.1842 1.8962 -2.0654
H -1.8375 1.2625 -2.1321
H 0.1014 -0.4151 -2.7633
H -1.3028 -1.4262 -0.5825
H 1.7085 0.2171 -1.1005
H 1.0438 -1.2669 -0.4140

**C[S@](=O)[C@H]1CC[C@@H](Oc2ccccc2)C1, C12H16O2S**

Vibrational wavenumbers, cm⁻¹: 39, 59, 62, 94, 108, 178, 206, 217, 249, 254, 310, 330, 344, 374, 420, 454, 470, 520, 543, 593, 622, 674, 705, 713, 757, 766, 822, 835, 857, 894, 901, 931, 936, 949, 955, 979, 980, 998, 1009, 1018, 1045, 1051, 1078, 1103, 1105, 1116, 1165, 1171, 1195, 1213, 1243, 1272, 1282, 1286, 1320, 1326, 1334, 1343, 1354, 1358, 1362, 1389, 1444, 1467, 1483, 1491, 1500, 1507, 1532, 1636, 1651, 3052, 3054, 3059, 3067, 3070, 3077, 3118, 3120, 3128, 3158, 3166, 3185, 3191, 3202, 3212, 3220
Zero-point energy: 682 kJ/mol
Entropy at 298.15 K (vibrations below 60 cm^-1 counted as 60): 494.3 J/(mol K)
Rotational constants (GHz): 0.902, 0.358, 0.311

31
C12H16O2S
C -0.4855 1.9111 1.3960
S -0.3504 1.0532 2.9672
O 1.0623 1.2187 3.3943
C -0.5073 -0.6680 2.4141
C -1.9127 -1.0250 1.8983
C -1.6392 -2.0651 0.8099
C -0.3660 -1.5652 0.1486
O -0.7661 -0.4770 -0.6838
C 0.1579 0.0731 -1.5207
C 1.4711 -0.3698 -1.6547
C 2.3209 0.2760 -2.5533
C 1.8783 1.3501 -3.3096
C 0.5623 1.7866 -3.1658
C -0.2934 1.1559 -2.2782
C 0.4954 -1.0978 1.3256
H -0.4310 2.9688 1.6415
H 0.3532 1.6387 0.7597
H -1.4307 1.6868 0.9081
H -0.2975 -1.1967 3.3442
H -2.5570 -1.3978 2.6907
H -2.4011 -0.1561 1.4574
H -1.4378 -3.0382 1.2609
H -2.4514 -2.1750 0.0946
H 0.1207 -2.3275 -0.4620
H 1.8459 -1.1976 -1.0733
H 3.3401 -0.0707 -2.6500
H 2.5460 1.8452 -3.9988
H 0.2017 2.6230 -3.7476
H -1.3175 1.4799 -2.1572
H 1.0959 -1.9333 1.6855
H 1.1929 -0.3059 1.0583

**C[S@](=O)[C@@H]1CC[C@H](Oc2ccccc2)C1, C12H16O2S**

Vibrational wavenumbers, cm⁻¹: 24, 34, 59, 79, 132, 154, 184, 215, 241, 274, 288, 316, 355, 375, 396, 420, 460, 517, 586, 616, 626, 686, 704, 713, 747, 765, 825, 834, 855, 901, 906, 926, 932, 943, 953, 978, 993, 997, 1009, 1015, 1037, 1047, 1082, 1101, 1108, 1118, 1161, 1171, 1194, 1216, 1241, 1264, 1274, 1276, 1322, 1329, 1330, 1338, 1357, 1359, 1366, 1390, 1456, 1474, 1482, 1489, 1492, 1503, 1532, 1636, 1652, 3036, 3041, 3050, 3061, 3068, 3078, 3112, 3122, 3124, 3146, 3157, 3183, 3190, 3203, 3211, 3218
Zero-point energy: 681 kJ/mol
Entropy at 298.15 K (vibrations below 60 cm^-1 counted as 60): 497.7 J/(mol K)
Rotational constants (GHz): 1.179, 0.282, 0.258

31
C12H16O2S
C 1.3794 0.7453 -3.9072
S 0.5850 -0.5190 -2.9046
O -0.0891 -1.4335 -3.8576
C -0.6958 0.5666 -2.2171
C -0.0869 1.5751 -1.2223
C -0.9623 1.4753 0.0318
C -1.3927 0.0118 0.0425
O -0.2945 -0.8346 0.3724
C 0.1254 -0.8868 1.6676
C 1.2791 -1.6411 1.8885
C 1.7801 -1.7810 3.1717
C 1.1421 -1.1714 4.2508
C -0.0029 -0.4233 4.0246
C -0.5194 -0.2723 2.7379
C -1.7113 -0.2687 -1.4167
H 1.7787 1.5334 -3.2715
H 2.1868 0.2559 -4.4456
H 0.6443 1.1357 -4.6094
H -1.1643 1.0397 -3.0804
H 0.9344 1.2776 -0.9717
H -0.0470 2.5829 -1.6299
H -0.4393 1.7726 0.9382
H -1.8521 2.0997 -0.0700
H -2.2364 -0.1990 0.7014
H 1.7570 -2.1101 1.0404
H 2.6723 -2.3696 3.3315
H 1.5347 -1.2809 5.2511
H -0.5092 0.0551 4.8512
H -1.4105 0.3179 2.5908
H -1.6649 -1.3306 -1.6526
H -2.7208 0.0773 -1.6355

**C[S@](=O)[C@H]1CC[C@@H]([Si](C)(C)C)C1, C9H20OSSi**

Vibrational wavenumbers, cm⁻¹: 20, 28, 65, 107, 120, 138, 150, 158, 167, 185, 196, 201, 209, 234, 269, 279, 301, 348, 381, 398, 462, 622, 646, 664, 674, 697, 700, 703, 741, 763, 789, 855, 860, 861, 887, 915, 924, 945, 948, 962, 971, 1027, 1066, 1080, 1111, 1142, 1180, 1216, 1256, 1276, 1283, 1288, 1289, 1296, 1306, 1330, 1340, 1350, 1361, 1455, 1459, 1459, 1460, 1471, 1472, 1474, 1477, 1488, 1496, 1508, 2992, 3003, 3026, 3026, 3028, 3030, 3044, 3053, 3072, 3097, 3100, 3107, 3108, 3108, 3109, 3110, 3111, 3113, 3149, 3159
Zero-point energy: 721 kJ/mol
Entropy at 298.15 K (vibrations below 60 cm^-1 counted as 60): 536.8 J/(mol K)
Rotational constants (GHz): 1.389, 0.357, 0.330

32
C9H20OSSi
C 3.7852 0.6828 0.9820
S 2.4300 1.8629 0.9285
O 2.7557 2.9047 1.9319
C 1.1824 0.7668 1.6569
C -0.0978 1.5751 1.9134
C -0.9949 1.2515 0.7196
C -0.7265 -0.2393 0.4694
Si -1.3805 -0.9230 -1.1544
C -0.6428 0.0299 -2.5846
C -3.2407 -0.7496 -1.1785
C -0.9052 -2.7259 -1.2947
C 0.8007 -0.3419 0.6492
H 4.6615 1.1926 0.5906
H 3.5562 -0.1888 0.3725
H 3.9473 0.4056 2.0224
H 1.6233 0.3897 2.5801
H -0.5649 1.2141 2.8302
H 0.1105 2.6362 2.0485
H -2.0448 1.4709 0.9096
H -0.6834 1.8408 -0.1476
H -1.2014 -0.8005 1.2841
H -0.8918 1.0905 -2.5330
H -1.0285 -0.3531 -3.5310
H 0.4442 -0.0568 -2.6159
H -3.6635 -1.1662 -2.0939
H -3.5383 0.2985 -1.1229
H -3.6961 -1.2706 -0.3349
H 0.1783 -2.8533 -1.2766
H -1.2731 -3.1574 -2.2266
H -1.3228 -3.3083 -0.4720
H 1.3002 -0.1513 -0.3077
H 1.1217 -1.3265 0.9853

**C[S@](=O)[C@H]1CC[C@H](c2ccc([N+](=O)[O-])cc2)C1, C12H15NO3S**

Vibrational wavenumbers, cm⁻¹: 26, 39, 43, 60, 73, 105, 144, 196, 208, 211, 222, 247, 304, 314, 346, 392, 418, 468, 478, 492, 525, 533, 594, 642, 674, 698, 706, 713, 769, 826, 851, 854, 871, 876, 920, 934, 943, 954, 958, 982, 990, 997, 1015, 1034, 1092, 1103, 1106, 1122, 1134, 1141, 1194, 1200, 1228, 1256, 1267, 1283, 1300, 1310, 1331, 1334, 1350, 1354, 1364, 1386, 1397, 1454, 1456, 1474, 1488, 1490, 1508, 1536, 1583, 1649, 1654, 3039, 3044, 3045, 3047, 3057, 3070, 3098, 3106, 3118, 3151, 3159, 3183, 3188, 3233, 3234
Zero-point energy: 676 kJ/mol
Entropy at 298.15 K (vibrations below 60 cm^-1 counted as 60): 536.3 J/(mol K)
Rotational constants (GHz): 1.538, 0.151, 0.146

32
C12H15NO3S
C 2.8877 -0.5165 -4.0373
S 2.3669 0.6413 -2.7674
O 3.2733 0.4342 -1.6085
C 0.7916 -0.1618 -2.3462
C 0.9971 -1.5713 -1.7559
C 0.2117 -1.5722 -0.4432
C 0.3511 -0.1275 0.0456
C -0.5453 0.2499 1.1906
C -1.9347 0.1247 1.0924
C -2.7626 0.4713 2.1486
C -2.1827 0.9470 3.3154
N -3.0513 1.3144 4.4388
O -2.5165 1.7080 5.4649
O -4.2588 1.2045 4.2811
C -0.8121 1.0857 3.4528
C -0.0016 0.7345 2.3803
C 0.1082 0.6693 -1.2424
H 2.9621 -1.5136 -3.6090
H 2.1774 -0.4921 -4.8622
H 3.8653 -0.1851 -4.3773
H 0.2115 -0.1592 -3.2699
H 2.0565 -1.7095 -1.5303
H 0.6854 -2.3554 -2.4424
H 0.5906 -2.2973 0.2754
H -0.8417 -1.7982 -0.6245
H 1.3906 0.0287 0.3430
H -2.3804 -0.2505 0.1809
H -3.8352 0.3795 2.0852
H -0.4015 1.4594 4.3773
H 1.0713 0.8387 2.4682
H 0.4891 1.6894 -1.1819
H -0.9629 0.7299 -1.4421

**C[S@](=O)[C@H]1CC[C@@H](c2ccc([N+](=O)[O-])cc2)C1, C12H15NO3S**

Vibrational wavenumbers, cm⁻¹: 20, 35, 47, 67, 77, 126, 174, 193, 201, 212, 225, 259, 284, 322, 352, 383, 421, 444, 468, 514, 529, 540, 614, 640, 664, 698, 710, 716, 770, 796, 854, 860, 874, 883, 922, 931, 937, 950, 952, 983, 994, 1016, 1027, 1035, 1078, 1087, 1109, 1124, 1133, 1150, 1202, 1206, 1213, 1239, 1267, 1296, 1308, 1312, 1332, 1340, 1344, 1349, 1359, 1386, 1390, 1452, 1454, 1473, 1488, 1494, 1505, 1536, 1582, 1649, 1654, 3037, 3043, 3048, 3051, 3069, 3072, 3108, 3110, 3132, 3153, 3161, 3167, 3182, 3233, 3234
Zero-point energy: 676 kJ/mol
Entropy at 298.15 K (vibrations below 60 cm^-1 counted as 60): 532.3 J/(mol K)
Rotational constants (GHz): 1.138, 0.182, 0.166

32
C12H15NO3S
C -4.0449 -0.2473 2.2730
S -2.9132 -0.7634 0.9814
O -1.7664 -1.4269 1.6593
C -2.3422 0.8738 0.4348
C -1.5309 1.6345 1.4926
C -0.0902 1.2001 1.2486
C 0.0209 1.1230 -0.2803
C 1.1467 0.2482 -0.7604
C 1.1927 -1.1024 -0.3946
C 2.2268 -1.9180 -0.8263
C 3.2165 -1.3687 -1.6302
N 4.3146 -2.2255 -2.0903
O 5.1747 -1.7172 -2.7957
O 4.3053 -3.3970 -1.7416
C 3.2029 -0.0385 -2.0117
C 2.1585 0.7639 -1.5684
C -1.3745 0.6426 -0.7475
H -3.5069 0.2977 3.0443
H -4.8358 0.3605 1.8363
H -4.4653 -1.1587 2.6903
H -3.2503 1.3982 0.1330
H -1.6437 2.7051 1.3097
H -1.8572 1.4399 2.5125
H 0.6407 1.8850 1.6762
H 0.0617 0.2131 1.6811
H 0.1842 2.1328 -0.6641
H 0.4140 -1.5162 0.2356
H 2.2786 -2.9599 -0.5527
H 3.9922 0.3466 -2.6376
H 2.1307 1.8063 -1.8570
H -1.7002 1.1831 -1.6342
H -1.3398 -0.4147 -1.0163